Isomers (calculated, isolated molecules, 298.15 K, machine-learned potential, ±0.2 kcal/mol)

**C5H11NO3S**

| isomer | relative enthalpy (kcal/mol) |
| --- | --- |
| C/N=C(\COC)S(C)(=O)=O | 0.0 |
| C/N=C(/COC)S(C)(=O)=O | 2.8 |

**C11H17ClN2O3**

| isomer | relative enthalpy (kcal/mol) |
| --- | --- |
| CC(C)[C@@H]1OC[C@@](Cl)(C(=O)O)[C@@]1(C#N)N(C)C | 0.0 |
| CC(C)[C@@H]1OC[C@](Cl)(C(=O)O)[C@@]1(C#N)N(C)C | 3.2 |
| CC(C)[C@@H]1OC[C@](Cl)(C(=O)O)[C@]1(C#N)N(C)C | 3.5 |
| CC(C)[C@@H]1OC[C@@](Cl)(C(=O)O)[C@]1(C#N)N(C)C | 4.2 |